## Geometry and vibrations, computed (gas phase, Å, at the energy minimum)

### C1CSCC[C@@H]2CCC[C@H]2C1, C10H18S

Harmonic vibrations (cm^-1): 86, 102, 142, 187, 219, 257, 289, 302, 326, 372, 445, 470, 506, 556, 624, 654, 704, 738, 780, 844, 871, 885, 896, 914, 933, 953, 963, 1000, 1012, 1031, 1067, 1077, 1104, 1120, 1128, 1152, 1176, 1206, 1224, 1245, 1247, 1259, 1276, 1298, 1306, 1320, 1321, 1335, 1348, 1351, 1357, 1387, 1390, 1393, 1409, 1460, 1472, 1483, 1487, 1493, 1498, 1500, 1514, 3007, 3008, 3028, 3032, 3035, 3036, 3041, 3043, 3051, 3058, 3061, 3077, 3085, 3088, 3094, 3097, 3102, 3104
Zero-point energy: 696.9 kJ/mol
Entropy at 298.15 K (vibrations below 60 cm^-1 counted as 60): 416.9 J/(mol K)
Rotational constants (GHz): 1.555, 0.740, 0.571

29
C1CSCC[C@@H]2CCC[C@H]2C1 C10H18S
H -2.5117 -1.3091 0.3015
C -0.2805 0.2455 -0.7130
H -2.1459 0.2158 -1.8126
H -1.7162 1.7636 -0.2382
H -0.5371 -2.3680 -1.7675
C 1.5307 2.0852 1.0262
C -1.5344 -1.7201 0.0384
H 2.0232 2.0254 0.0536
C 0.8704 -1.5252 0.7468
H 0.7513 0.2261 -1.0693
H -0.4569 1.8764 1.7882
C -0.6316 1.6896 -0.3617
C 2.1433 -0.6948 0.8695
H -0.1905 3.3499 0.8947
S 2.0930 0.6859 2.0384
H -2.2775 -2.2051 -1.9738
H -1.4452 -2.6940 0.5210
H -0.7593 -0.1555 -2.8285
C -0.4193 -0.7522 0.4664
H -0.3824 2.3191 -1.2215
C 0.0182 2.2773 0.8922
H -0.6949 -0.2255 1.3798
H 2.4617 -0.2928 -0.0921
C -1.1849 -0.3048 -1.8365
C -1.4071 -1.7726 -1.4821
H 2.9554 -1.3306 1.2221
H 0.7333 -2.0964 1.6675
H 1.9603 2.9430 1.5432
H 1.0346 -2.2563 -0.0527

### C1CSCC[C@@H]2CSCN[C@@H]2C1, C9H17NS2

Harmonic vibrations (cm^-1): 68, 116, 153, 172, 207, 254, 263, 280, 326, 332, 349, 373, 431, 476, 520, 595, 620, 660, 676, 711, 716, 759, 783, 831, 834, 884, 899, 931, 973, 986, 1010, 1025, 1045, 1064, 1110, 1116, 1134, 1142, 1178, 1192, 1208, 1224, 1250, 1270, 1280, 1299, 1306, 1316, 1337, 1348, 1356, 1378, 1381, 1388, 1406, 1424, 1467, 1477, 1480, 1484, 1487, 1489, 1493, 1522, 2882, 2958, 3016, 3024, 3027, 3035, 3053, 3062, 3067, 3072, 3076, 3098, 3110, 3111, 3124, 3128, 3499
Zero-point energy: 673.5 kJ/mol
Entropy at 298.15 K (vibrations below 60 cm^-1 counted as 60): 436.4 J/(mol K)
Rotational constants (GHz): 1.395, 0.474, 0.427

29
C1CSCC[C@@H]2CSCN[C@@H]2C1 C9H17NS2
H 0.6398 1.1949 3.1313
C 1.0507 -1.2647 -0.5779
C -0.8733 0.2879 -2.5315
H -0.9006 -2.0120 -0.0823
C -0.2307 -2.0049 -0.9376
H -0.0986 1.6711 0.9728
C 2.2058 0.4644 0.8190
C 0.9747 0.1816 -0.0545
H 0.1951 0.4829 -2.5534
N -0.4429 -0.1827 1.9240
H 2.2777 1.5323 1.0342
C -1.6001 1.1350 -1.4827
H 0.3501 -0.4094 3.8420
H 1.0629 0.8770 -0.8908
C -0.2865 0.6139 0.7077
S -1.1219 -1.4982 -2.4414
H 0.0294 -3.0422 -1.1505
H 1.7297 -1.2791 -1.4346
H 1.5188 -1.8644 0.2057
H -1.1751 2.1437 -1.4974
C -1.6096 0.5900 -0.0582
S 2.1968 -0.4448 2.3819
H -2.6411 1.2318 -1.7944
H -1.3568 -0.0018 2.3234
H -2.0167 -0.4192 -0.0745
H 3.1171 0.1637 0.3017
H -1.2489 0.5439 -3.5227
C 0.5703 0.1196 2.9172
H -2.3162 1.1897 0.5234

### C1CSCC[C@@H]2N[C@@H]2C1, C7H13NS

Harmonic vibrations (cm^-1): 132, 169, 200, 232, 284, 293, 353, 395, 450, 509, 521, 652, 705, 757, 788, 807, 855, 887, 931, 965, 998, 1007, 1026, 1061, 1091, 1102, 1132, 1144, 1184, 1205, 1245, 1256, 1268, 1287, 1301, 1311, 1328, 1355, 1370, 1389, 1426, 1462, 1467, 1480, 1481, 1491, 1508, 3023, 3027, 3042, 3044, 3057, 3077, 3081, 3095, 3100, 3111, 3118, 3131, 3474
Zero-point energy: 512.2 kJ/mol
Entropy at 298.15 K (vibrations below 60 cm^-1 counted as 60): 374.6 J/(mol K)
Rotational constants (GHz): 1.981, 1.303, 0.890

22
C1CSCC[C@@H]2N[C@@H]2C1 C7H13NS
H -2.2701 -1.6588 0.1444
C -1.5339 0.3591 0.2840
H -0.9751 0.9633 0.9989
H 2.3631 -0.8701 -0.2597
H 2.9701 0.1212 1.0542
C 2.0688 -0.1467 0.5028
H 0.1525 -1.8912 -0.2675
H 1.0082 0.3536 -2.1332
S 1.0595 -0.9941 1.7440
H -1.9798 -1.1108 1.7854
C -0.9113 0.4615 -1.0794
H 2.2720 1.7147 -0.5339
C 1.4607 1.0988 -0.1360
H -0.5886 2.4644 -0.9170
H -1.3578 -0.1935 -1.8207
H 0.9654 1.6931 0.6326
C -1.5800 -1.0856 0.7707
H -2.5495 0.7591 0.2519
C -0.2296 -1.7944 0.7485
H -0.3389 -2.8004 1.1514
C 0.5188 0.7938 -1.2709
N -0.5249 1.7634 -1.6505